## Deprotonation enthalpy by substituent, calculated (gas phase, 298.15 K, ±0.5 kcal/mol)

substituent,molecule,product,deprotonation enthalpy (kcal/mol)
nitro,CCCC(N)C[N+](=O)[O-],CCCC([NH-])C[N+](=O)[O-],376.9
methyl,CCCC(N)CC,CCCC([NH-])CC,391.8
cyano,CCCC(N)CC#N,CCCC([NH-])CC#N,379.9
hydroxymethyl,CCCC(N)CCO,CCCC([NH-])CCO,377.8
ethyl,CCCC(N)CCC,CCCC([NH-])CCC,391.5
isopropyl,CCCC(N)CC(C)C,CCCC([NH-])CC(C)C,390.2
acetyl,CCCC(N)CC(C)=O,CCCC([NH-])CC(C)=O,384.1
trifluoromethyl,CCCC(N)CC(F)(F)F,CCCC([NH-])CC(F)(F)F,385.1
chloro,CCCC(N)CCl,CCCC([NH-])CCl,381.7
phenyl,CCCC(N)Cc1ccccc1,CCCC([NH-])Cc1ccccc1,388.5
H,CCCC(C)N,CCCC(C)[NH-],393.5
methoxy,CCCC(N)COC,CCCC([NH-])COC,391.7
tert-butyl,CCCC(N)CC(C)(C)C,CCCC([NH-])CC(C)(C)C,389.9
fluoro,CCCC(N)CF,CCCC([NH-])CF,390.2
formyl,CCCC(N)CC=O,CCCC([NH-])CC=O,382.8
amino,CCCC(N)CN,CCCC([NH-])CN,388.0
methylthio,CCCC(N)CSC,CCCC([NH-])CSC,388.7
aminomethyl,CCCC(N)CCN,CCCC([NH-])CCN,388.9
methylsulfonyl,CCCC(N)CS(C)(=O)=O,CCCC([NH-])CS(C)(=O)=O,375.4
dimethylamino,CCCC(N)CN(C)C,CCCC([NH-])CN(C)C,393.1